Bond dissociation enthalpies, computed (isolated molecules, 298.15 K, ±0.02 eV)

**COC(C)F**

| bond | radicals formed | bond dissociation enthalpy (eV) |
| --- | --- | --- |
| C-O | [CH3] (methyl radical) + CC([O])F | 3.638 |
| C-O | C[O] (methoxy radical) + C[CH]F | 4.133 |
| C-C | CO[CH]F + [CH3] (methyl radical) | 4.065 |
| C-F | C[CH]OC + [F] (fluorine atom) | 5.137 |
| C-H | [CH2]OC(C)F + [H] (hydrogen atom) | 4.252 |
| C-H | CO[C](C)F + [H] (hydrogen atom) | 4.269 |
| C-H | [CH2]C(F)OC + [H] (hydrogen atom) | 4.522 |

**O=CCNc1cccc(C2CC2)c1**

| bond | radicals formed | bond dissociation enthalpy (eV) |
| --- | --- | --- |
| C-C | [CH]=O (formyl radical) + [CH2]Nc1cccc(C2CC2)c1 | 3.255 |
| C-N | [CH2]C=O + [NH]c1cccc(C2CC2)c1 | 2.886 |
| C-N | [NH]CC=O + [c]1cccc(C2CC2)c1 | 4.386 |
| C-C | O=CCNc1c[c]ccc1 + [CH]1CC1 | 4.872 |
| C-H | O=[C]CNc1cccc(C2CC2)c1 + [H] (hydrogen atom) | 3.957 |
| C-H | O=C[CH]Nc1cccc(C2CC2)c1 + [H] (hydrogen atom) | 3.197 |
| N-H | O=CC[N]c1cccc(C2CC2)c1 + [H] (hydrogen atom) | 3.916 |
| C-H | O=CCNc1[c]ccc(C2CC2)c1 + [H] (hydrogen atom) | 4.903 |
| C-H | O=CCNc1c[c]cc(C2CC2)c1 + [H] (hydrogen atom) | 4.867 |
| C-H | O=CCNc1cc[c]c(C2CC2)c1 + [H] (hydrogen atom) | 4.906 |
| C-H | O=CCNc1cccc([C]2CC2)c1 + [H] (hydrogen atom) | 4.255 |
| C-H | O=CCNc1cccc(C2[CH]C2)c1 + [H] (hydrogen atom) | 4.687 |
| C-H | O=CCNc1[c]c(C2CC2)ccc1 + [H] (hydrogen atom) | 4.864 |

**FC(F)(F)c1ccc(-c2ccccc2)o1**

| bond | radicals formed | bond dissociation enthalpy (eV) |
| --- | --- | --- |
| C-F | [F] (fluorine atom) + F[C](F)c1ccc(-c2ccccc2)o1 | 5.069 |
| C-C | F[C](F)F + [c]1ccc(-c2ccccc2)o1 | 5.022 |
| C-C | FC(F)(F)c1cc[c]o1 + [c]1ccccc1 (phenyl radical) | 5.573 |
| C-H | FC(F)(F)c1[c]cc(-c2ccccc2)o1 + [H] (hydrogen atom) | 5.250 |
| C-H | FC(F)(F)c1c[c]c(-c2ccccc2)o1 + [H] (hydrogen atom) | 5.213 |
| C-H | FC(F)(F)c1ccc(-c2[c]cccc2)o1 + [H] (hydrogen atom) | 4.893 |
| C-H | FC(F)(F)c1ccc(-c2c[c]ccc2)o1 + [H] (hydrogen atom) | 4.898 |
| C-H | FC(F)(F)c1ccc(-c2cc[c]cc2)o1 + [H] (hydrogen atom) | 4.908 |

**C=CC(C)=O**

| bond | radicals formed | bond dissociation enthalpy (eV) |
| --- | --- | --- |
| C-C | [CH]=C (vinyl radical) + C[C]=O (acetyl radical) | 4.125 |
| C-C | C=C[C]=O + [CH3] (methyl radical) | 3.664 |
| C-H | [CH]=CC(C)=O + [H] (hydrogen atom) | 4.794 |
| C-H | C=[C]C(C)=O + [H] (hydrogen atom) | 4.712 |
| C-H | [CH2]C(=O)C=C + [H] (hydrogen atom) | 4.199 |